**Reaction enthalpies from bond strengths, calculated (isolated molecules, 298.15 K, bond dissociation enthalpies in kcal/mol, ±0.6 kcal/mol)**

N#CC=Cc1ccc(C(F)(F)F)cc1 + OO (hydrogen peroxide) -> OC=Cc1ccc(C(F)(F)F)cc1 + N#CO
Broken: C-C in N#CC=Cc1ccc(C(F)(F)F)cc1 131.6, O-O in OO (hydrogen peroxide) 50.1
Formed: C-O in OC=Cc1ccc(C(F)(F)F)cc1 109.2, C-O in N#CO 117.6
ΔH = 181.7 - 226.8 = -45.1 kcal/mol

N#CC=Cc1ccncc1 + [H][H] (hydrogen) -> c1ccncc1 (pyridine) + C=CC#N (acrylonitrile)
Broken: C-C in N#CC=Cc1ccncc1 118.0, H-H in [H][H] (hydrogen) 104.1
Formed: C-H in c1ccncc1 (pyridine) 111.9, C-H in C=CC#N (acrylonitrile) 113.4
ΔH = 222.1 - 225.3 = -3.2 kcal/mol